Geometry and vibrations, calculated (gas phase, Å, at the energy minimum)

**CP(C)/C=C/[C@H](O)c1ccccc1, C11H15OP**

28
CP(C)/C=C/[C@H](O)c1ccccc1 C11H15OP
C 2.242 -1.918 -2.072
P 0.504 -1.600 -2.584
C -0.020 -3.342 -2.858
C -0.215 -1.338 -0.938
C -0.851 -0.210 -0.606
C -1.412 0.065 0.759
O -2.805 0.334 0.682
C -0.725 1.258 1.382
C 0.619 1.149 1.740
C 1.291 2.231 2.290
C 0.624 3.437 2.489
C -0.714 3.549 2.134
C -1.390 2.464 1.581
H 2.810 -2.271 -2.933
H 2.305 -2.662 -1.277
H 2.691 -0.988 -1.727
H 0.520 -3.743 -3.715
H 0.181 -3.971 -1.989
H -1.084 -3.374 -3.083
H -0.095 -2.117 -0.185
H -0.983 0.583 -1.336
H -1.234 -0.810 1.395
H -3.208 -0.383 0.188
H 1.139 0.213 1.582
H 2.333 2.136 2.565
H 1.145 4.281 2.918
H -1.238 4.481 2.289
H -2.431 2.544 1.309

Frequencies (harmonic, cm-1): 19, 20, 48, 90, 120, 154, 197, 203, 229, 234, 272, 285, 307, 325, 363, 407, 411, 510, 534, 626, 628, 687, 710, 723, 762, 772, 808, 833, 861, 868, 896, 929, 936, 968, 991, 1004, 1007, 1018, 1048, 1064, 1101, 1122, 1172, 1194, 1203, 1210, 1247, 1306, 1314, 1329, 1333, 1352, 1360, 1409, 1467, 1467, 1476, 1482, 1485, 1533, 1634, 1654, 1666, 3002, 3024, 3026, 3083, 3112, 3113, 3128, 3130, 3146, 3167, 3182, 3193, 3205, 3221, 3841
Zero-point energy: 6.320 eV
Entropy at 298.15 K (vibrations below 60 cm^-1 counted as 60): 498.7 J/(mol K)
Rotational constants (GHz): 1.369, 0.315, 0.271

**CP(C)/C=C\[C@H](O)c1ccccc1, C11H15OP**

28
CP(C)/C=C\[C@H](O)c1ccccc1 C11H15OP
C 1.693 -1.211 1.832
P 0.525 0.135 2.292
C 0.300 -0.278 4.067
C -1.001 -0.603 1.636
C -1.684 -0.132 0.588
C -1.324 1.082 -0.218
O -2.560 1.681 -0.593
C -0.494 0.695 -1.423
C 0.889 0.866 -1.400
C 1.663 0.485 -2.491
C 1.058 -0.069 -3.615
C -0.323 -0.238 -3.643
C -1.096 0.141 -2.552
H 1.329 -2.188 2.152
H 2.660 -1.021 2.298
H 1.827 -1.218 0.751
H 1.235 -0.099 4.598
H 0.010 -1.321 4.205
H -0.465 0.365 4.499
H -1.358 -1.514 2.111
H -2.567 -0.653 0.231
H -0.736 1.764 0.402
H -2.362 2.414 -1.182
H 1.356 1.299 -0.524
H 2.734 0.627 -2.468
H 1.658 -0.362 -4.465
H -0.797 -0.664 -4.516
H -2.170 0.017 -2.573

Frequencies (harmonic, cm-1): 19, 47, 48, 87, 128, 169, 200, 206, 218, 220, 268, 283, 307, 342, 411, 416, 455, 538, 559, 625, 650, 686, 712, 724, 727, 733, 782, 831, 860, 867, 894, 924, 939, 970, 994, 996, 1008, 1016, 1026, 1048, 1073, 1104, 1172, 1189, 1195, 1219, 1272, 1308, 1314, 1327, 1346, 1352, 1381, 1412, 1467, 1468, 1476, 1482, 1488, 1529, 1633, 1650, 1663, 3023, 3026, 3040, 3107, 3112, 3113, 3125, 3130, 3151, 3167, 3180, 3189, 3197, 3207, 3829
Zero-point energy: 6.326 eV
Entropy at 298.15 K (vibrations below 60 cm^-1 counted as 60): 494.8 J/(mol K)
Rotational constants (GHz): 1.156, 0.428, 0.346

**CC(=O)O/C=C/CN(C)C, C7H13NO2**

23
CC(=O)O/C=C/CN(C)C C7H13NO2
C -2.339 -3.084 2.523
C -1.073 -2.392 2.121
O -0.041 -2.394 2.734
O -1.249 -1.748 0.936
C -0.157 -1.075 0.419
C -0.281 -0.391 -0.711
C 0.868 0.331 -1.334
N 0.595 1.752 -1.506
C 0.494 2.422 -0.222
C 1.643 2.363 -2.302
H -2.596 -3.830 1.773
H -3.153 -2.364 2.565
H -2.200 -3.556 3.488
H 0.751 -1.165 0.996
H -1.240 -0.345 -1.212
H 1.059 -0.083 -2.327
H 1.780 0.167 -0.734
H 0.271 3.476 -0.381
H 1.429 2.348 0.357
H -0.307 1.983 0.367
H 1.696 1.880 -3.277
H 2.631 2.285 -1.821
H 1.420 3.418 -2.452

Frequencies (harmonic, cm-1): 29, 54, 68, 80, 104, 153, 216, 256, 276, 291, 340, 359, 396, 429, 493, 564, 599, 655, 825, 882, 925, 964, 975, 1016, 1054, 1069, 1071, 1122, 1132, 1149, 1191, 1216, 1266, 1276, 1306, 1309, 1344, 1405, 1411, 1442, 1471, 1480, 1487, 1490, 1493, 1505, 1507, 1518, 1731, 1816, 2920, 2933, 2939, 3055, 3067, 3076, 3086, 3125, 3137, 3142, 3182, 3185, 3225
Zero-point energy: 5.349 eV
Entropy at 298.15 K (vibrations below 60 cm^-1 counted as 60): 454.5 J/(mol K)
Rotational constants (GHz): 4.138, 0.448, 0.442

**CC(C)[C@H]1C[C@H](C(=O)O)CO1, C8H14O3**

25
CC(C)[C@H]1C[C@H](C(=O)O)CO1 C8H14O3
C -1.179 -1.593 -1.765
C -1.576 -0.456 -0.832
C -2.839 -0.806 -0.056
C -0.437 -0.131 0.114
C 0.856 0.342 -0.553
C 1.494 1.266 0.517
C 2.763 0.654 1.039
O 2.834 -0.214 1.870
O 3.854 1.157 0.424
C 0.394 1.360 1.589
O -0.803 0.957 0.951
H -0.309 -1.342 -2.372
H -2.000 -1.835 -2.440
H -0.944 -2.493 -1.193
H -1.763 0.445 -1.424
H -3.133 0.009 0.601
H -3.661 -1.020 -0.738
H -2.672 -1.694 0.557
H -0.223 -1.008 0.743
H 0.619 0.918 -1.447
H 1.507 -0.482 -0.837
H 1.725 2.238 0.089
H 4.611 0.675 0.780
H 0.252 2.368 1.968
H 0.633 0.684 2.414

Frequencies (harmonic, cm-1): 16, 24, 86, 135, 163, 222, 236, 248, 278, 321, 380, 399, 431, 488, 598, 615, 650, 669, 788, 833, 854, 911, 934, 953, 972, 998, 1010, 1034, 1081, 1096, 1125, 1156, 1175, 1178, 1208, 1234, 1258, 1289, 1301, 1313, 1331, 1355, 1365, 1387, 1406, 1420, 1428, 1436, 1493, 1496, 1499, 1512, 1521, 1523, 1811, 2962, 3027, 3030, 3034, 3039, 3066, 3100, 3105, 3113, 3116, 3125, 3134, 3136, 3765
Zero-point energy: 5.914 eV
Entropy at 298.15 K (vibrations below 60 cm^-1 counted as 60): 440.1 J/(mol K)
Rotational constants (GHz): 2.292, 0.595, 0.537

**CC(C)[C@H]1C[C@@H](C(=O)O)CO1, C8H14O3**

25
CC(C)[C@H]1C[C@@H](C(=O)O)CO1 C8H14O3
C -2.335 0.950 0.905
C -1.740 -0.100 -0.026
C -2.624 -0.305 -1.250
C -0.336 0.292 -0.440
C 0.675 0.426 0.698
C 2.021 0.119 0.001
C 2.846 -0.845 0.810
O 3.133 -1.974 0.509
O 3.240 -0.284 1.974
C 1.600 -0.442 -1.364
O 0.216 -0.726 -1.263
H -3.348 0.672 1.192
H -1.749 1.069 1.815
H -2.386 1.920 0.406
H -1.656 -1.049 0.512
H -2.702 0.622 -1.821
H -3.630 -0.599 -0.951
H -2.215 -1.073 -1.902
H -0.376 1.233 -1.011
H 0.669 1.404 1.170
H 0.456 -0.324 1.459
H 2.608 1.030 -0.106
H 3.744 -0.961 2.444
H 2.120 -1.361 -1.616
H 1.770 0.306 -2.144

Frequencies (harmonic, cm-1): 27, 37, 75, 139, 174, 213, 227, 252, 288, 325, 378, 418, 434, 481, 572, 607, 632, 711, 772, 812, 856, 907, 934, 954, 974, 986, 1015, 1033, 1070, 1107, 1133, 1160, 1173, 1178, 1205, 1223, 1271, 1279, 1292, 1318, 1329, 1357, 1360, 1392, 1406, 1415, 1421, 1429, 1495, 1496, 1499, 1512, 1516, 1522, 1818, 2940, 3015, 3028, 3029, 3034, 3060, 3084, 3100, 3105, 3117, 3135, 3137, 3141, 3770
Zero-point energy: 5.908 eV
Entropy at 298.15 K (vibrations below 60 cm^-1 counted as 60): 440.7 J/(mol K)
Rotational constants (GHz): 2.242, 0.611, 0.533

**O=C(O)C[C@H]1C[C@H]1/C=C\c1ccc([N+](=O)[O-])cc1, C13H13NO4**

31
O=C(O)C[C@H]1C[C@H]1/C=C\c1ccc([N+](=O)[O-])cc1 C13H13NO4
O 1.039 2.550 -0.480
C 2.210 2.307 -0.615
O 3.173 2.997 0.025
C 2.793 1.240 -1.503
C 1.735 0.380 -2.128
C 2.034 -1.037 -2.502
C 1.113 -0.756 -1.340
C 1.568 -1.063 0.028
C 0.801 -1.126 1.127
C -0.639 -0.837 1.206
C -1.223 0.223 0.502
C -2.587 0.465 0.595
C -3.358 -0.357 1.402
N -4.801 -0.110 1.496
O -5.265 0.803 0.829
O -5.454 -0.834 2.234
C -2.809 -1.399 2.134
C -1.446 -1.625 2.036
H 2.723 3.666 0.556
H 3.494 0.656 -0.907
H 3.392 1.744 -2.265
H 1.044 0.914 -2.766
H 3.017 -1.418 -2.259
H 1.604 -1.433 -3.408
H 0.057 -0.903 -1.519
H 2.617 -1.312 0.144
H 1.265 -1.460 2.048
H -0.604 0.882 -0.090
H -3.052 1.281 0.064
H -3.444 -2.007 2.758
H -0.997 -2.432 2.599

Frequencies (harmonic, cm-1): 25, 33, 42, 53, 62, 81, 109, 144, 168, 226, 262, 274, 311, 348, 363, 407, 421, 443, 485, 518, 527, 585, 592, 635, 643, 661, 688, 714, 743, 779, 792, 829, 845, 858, 868, 878, 892, 904, 953, 988, 992, 1004, 1015, 1031, 1035, 1069, 1124, 1132, 1135, 1139, 1155, 1178, 1204, 1218, 1234, 1258, 1273, 1304, 1334, 1346, 1355, 1385, 1396, 1433, 1450, 1462, 1468, 1504, 1536, 1579, 1645, 1647, 1686, 1813, 3055, 3103, 3137, 3143, 3166, 3173, 3182, 3187, 3204, 3233, 3234, 3235, 3770
Zero-point energy: 6.603 eV
Entropy at 298.15 K (vibrations below 60 cm^-1 counted as 60): 544.0 J/(mol K)
Rotational constants (GHz): 0.806, 0.192, 0.178